Computed heats of reaction (gas phase, 298.15 K, machine-learned potential, ±5 kJ/mol):

reaction: reaction enthalpy (kJ/mol) | ΔG (kJ/mol)
O=C(NCc1cnccn1)C1CCCc2ccccc2C1 + ClCl = O=C(NCc1cnccn1)C1CCCc2cc(Cl)ccc2C1 + Cl: -123.2 | -118.9
O=C(NCc1cnccn1)C1CCCc2ccccc2C1 + O[N+](=O)[O-] = O=C(NCc1cnccn1)C1CCCc2ccc([N+](=O)[O-])cc2C1 + O: -131.8 | -125.1
O=C(NCc1cnccn1)C1CCCc2ccccc2C1 + O[N+](=O)[O-] = O=C(NCc1nccnc1[N+](=O)[O-])C1CCCc2ccccc2C1 + O: -104.1 | -94.9
O=C(NCc1cnccn1)C1CCCc2ccccc2C1 + C = CC1CCCc2ccccc2C1 + O=CNCc1cnccn1: 36.0 | 22.9
O=C(NCc1cnccn1)C1CCCc2ccccc2C1 + ClCl = O=C(NCc1cnccn1)C1CCC(Cl)c2ccccc2C1 + Cl: -117.9 | -113.1
O=C(NCc1cnccn1)C1CCCc2ccccc2C1 + ClCl = O=C(NC(Cl)c1cnccn1)C1CCCc2ccccc2C1 + Cl: -112.9 | -109.6
O=C(NCc1cnccn1)C1CCCc2ccccc2C1 + ClCl = O=C(NCc1cncc(Cl)n1)C1CCCc2ccccc2C1 + Cl: -120.8 | -115.5
O=C(Nc1[nH]cc2ccccc12)c1cnc2ncnnc2c1 + ClCl = O=C(Nc1[nH]cc2cc(Cl)ccc12)c1cnc2ncnnc2c1 + Cl: -123.3 | -120.6
O=C(Nc1[nH]cc2ccccc12)c1cnc2ncnnc2c1 + O[N+](=O)[O-] = O=C(Nc1[nH]cc2ccccc12)c1cnc2ncnnc2c1[N+](=O)[O-] + O: -82.8 | -74.7
O=C(Nc1[nH]cc2ccccc12)c1cnc2ncnnc2c1 + O[N+](=O)[O-] = O=C(Nc1[nH]c([N+](=O)[O-])c2ccccc12)c1cnc2ncnnc2c1 + O: -136.6 | -128.8
O=C(Nc1[nH]cc2ccccc12)c1cnc2ncnnc2c1 + C = Cc1cnc2ncnnc2c1 + O=CNc1[nH]cc2ccccc12: 23.8 | 9.3
O=C(Nc1[nH]cc2ccccc12)c1cnc2ncnnc2c1 + ClCl = O=C(Nc1[nH]cc2cccc(Cl)c12)c1cnc2ncnnc2c1 + Cl: -136.2 | -131.9
O=C(Nc1[nH]cc2ccccc12)c1cnc2ncnnc2c1 + O = Nc1[nH]cc2ccccc12 + O=C(O)c1cnc2ncnnc2c1: 24.3 | 13.0
O=C(Nc1c[nH]c(C(F)(F)F)c1)Nc1ccc2cn[nH]c2c1 + O = Nc1ccc2cn[nH]c2c1 + O=C(O)Nc1c[nH]c(C(F)(F)F)c1: 0.6 | -9.3
O=C(Nc1c[nH]c(C(F)(F)F)c1)Nc1ccc2cn[nH]c2c1 + ClCl = O=C(Nc1ccc2cn[nH]c2c1)Nc1cc(C(F)(F)F)[nH]c1Cl + Cl: -106.0 | -105.8
O=C(Nc1c[nH]c(C(F)(F)F)c1)Nc1ccc2cn[nH]c2c1 + O[N+](=O)[O-] = O=C(Nc1c[nH]c(C(F)(F)F)c1)Nc1cc2[nH]ncc2cc1[N+](=O)[O-] + O: -129.0 | -121.2
O=C(Nc1c[nH]c(C(F)(F)F)c1)Nc1ccc2cn[nH]c2c1 + C = Cc1cc(NC(=O)Nc2ccc3cn[nH]c3c2)c[nH]1 + FC(F)F: 10.9 | 0.7
O=C(Nc1c[nH]c(C(F)(F)F)c1)Nc1ccc2cn[nH]c2c1 + O = Nc1c[nH]c(C(F)(F)F)c1 + O=C(O)Nc1ccc2cn[nH]c2c1: 11.6 | 0.2
O=C(Nc1c[nH]c(C(F)(F)F)c1)Nc1ccc2cn[nH]c2c1 + ClCl = O=C(Nc1c[nH]c(C(F)(F)F)c1)Nc1cc(Cl)c2cn[nH]c2c1 + Cl: -120.8 | -119.7
O=C(Nc1c[nH]c(C(F)(F)F)c1)Nc1ccc2cn[nH]c2c1 + O[N+](=O)[O-] = O=C(Nc1ccc2cn[nH]c2c1)Nc1cc(C(F)(F)F)[nH]c1[N+](=O)[O-] + O: -136.9 | -128.2
O=C(Nc1c[nH]c(CCO)n1)c1ccc2ccccc2c1 + O = Nc1c[nH]c(CCO)n1 + O=C(O)c1ccc2ccccc2c1: 22.5 | 11.5
O=C(Nc1c[nH]c(CCO)n1)c1ccc2ccccc2c1 = O=CCc1nc(NC(=O)c2ccc3ccccc3c2)c[nH]1 + [H][H]: 78.6 | 40.8
O=C(Nc1c[nH]c(CCO)n1)c1ccc2ccccc2c1 + ClCl = O=C(Nc1c[nH]c(C(Cl)CO)n1)c1ccc2ccccc2c1 + Cl: -123.1 | -118.8
O=C(Nc1c[nH]c(CCO)n1)c1ccc2ccccc2c1 + C = Cc1ccc2ccccc2c1 + O=CNc1c[nH]c(CCO)n1: 36.4 | 21.8
O=C(Nc1c[nH]c(CCO)n1)c1ccc2ccccc2c1 + C = CCO + Cc1nc(NC(=O)c2ccc3ccccc3c2)c[nH]1: 23.1 | 7.8
O=C(Nc1c[nH]c(CCO)n1)c1ccc2ccccc2c1 + ClCl = O=C(Nc1nc(CCO)[nH]c1Cl)c1ccc2ccccc2c1 + Cl: -90.5 | -87.8
O=C(Nc1c[nH]c(CCO)n1)c1ccc2ccccc2c1 + ClCl = O=C(Nc1c[nH]c(CCO)n1)c1ccc2ccc(Cl)cc2c1 + Cl: -120.3 | -118.7
O=C(Nc1c[nH]c(CCO)n1)c1ccc2ccccc2c1 + O[N+](=O)[O-] = O=C(Nc1c[nH]c(CCO)n1)c1ccc2c([N+](=O)[O-])cccc2c1 + O: -109.8 | -102.8
O=C(Nc1c[nH]nc1Cc1ccccc1)C1CCOS1 + ClCl = O=C(Nc1c(Cc2ccccc2)n[nH]c1Cl)C1CCOS1 + Cl: -101.4 | -99.1
O=C(Nc1c[nH]nc1Cc1ccccc1)C1CCOS1 + ClCl = O=C(Nc1c[nH]nc1Cc1cccc(Cl)c1)C1CCOS1 + Cl: -123.2 | -119.2
O=C(Nc1c[nH]nc1Cc1ccccc1)C1CCOS1 + C = Cc1ccccc1 + Cc1n[nH]cc1NC(=O)C1CCOS1: 24.7 | 5.6
O=C(Nc1c[nH]nc1Cc1ccccc1)C1CCOS1 + O = Nc1c[nH]nc1Cc1ccccc1 + O=C(O)C1CCOS1: 42.8 | 29.0
O=C(Nc1c[nH]nc1Cc1ccccc1)C1CCOS1 + O[N+](=O)[O-] = O=C(Nc1c[nH]nc1Cc1cccc([N+](=O)[O-])c1)C1CCOS1 + O: -112.6 | -106.5
O=C(Nc1c[nH]nc1Cc1ccccc1)C1CCOS1 + ClCl = O=C(Nc1c[nH]nc1C(Cl)c1ccccc1)C1CCOS1 + Cl: -110.7 | -107.6
O=C(Nc1c[nH]nc1Cc1ccccc1)C1CCOS1 + O[N+](=O)[O-] = O=C(Nc1c[nH]nc1Cc1ccccc1[N+](=O)[O-])C1CCOS1 + O: -119.8 | -111.0
O=C(Nc1c[nH]nc1Cc1ccccc1)C1CCOS1 + C = CC1CCOS1 + O=CNc1c[nH]nc1Cc1ccccc1: 46.4 | 32.2
O=C(Nc1cc(OC(F)(F)F)c(F)cn1)Nc1cccnn1 + ClCl = O=C(Nc1cc(OC(F)(F)F)c(F)cn1)Nc1cc(Cl)cnn1 + Cl: -117.6 | -114.3
O=C(Nc1cc(OC(F)(F)F)c(F)cn1)Nc1cccnn1 + O[N+](=O)[O-] = O=C(Nc1cc(OC(F)(F)F)c(F)cn1)Nc1cc([N+](=O)[O-])cnn1 + O: -104.8 | -98.0
O=C(Nc1cc(OC(F)(F)F)c(F)cn1)Nc1cccnn1 + O[N+](=O)[O-] = O=C(Nc1cccnn1)Nc1ncc(F)c(OC(F)(F)F)c1[N+](=O)[O-] + O: -72.2 | -65.1
O=C(Nc1cc(OC(F)(F)F)c(F)cn1)Nc1cccnn1 + ClCl = O=C(Nc1cccnn1)Nc1ncc(F)c(OC(F)(F)F)c1Cl + Cl: -104.7 | -101.5
O=C(Nc1cc(OC(F)(F)F)c(F)cn1)Nc1cccnn1 + O = Nc1cc(OC(F)(F)F)c(F)cn1 + O=C(O)Nc1cccnn1: 7.0 | -4.2
O=C(Nc1cc(OC(F)(F)F)c(F)cn1)Nc1cccnn1 + O = Nc1cccnn1 + O=C(O)Nc1cc(OC(F)(F)F)c(F)cn1: 8.6 | -2.0
O=C(Nc1cc2c(S)nnnc2cc1F)NC1CC2CCCC21 + [H][H] = O=C(Nc1cc2c(S)nnnc2cc1F)NC1CCCCCC1: -120.1 | -87.1
O=C(Nc1cc2c(S)nnnc2cc1F)NC1CC2CCCC21 + O = NC1CC2CCCC12 + O=C(O)Nc1cc2c(S)nnnc2cc1F: 25.3 | 15.4
O=C(Nc1cc2c(S)nnnc2cc1F)NC1CC2CCCC21 + O[N+](=O)[O-] = O=C(Nc1cc2c(S)nnnc2c([N+](=O)[O-])c1F)NC1CC2CCCC21 + O: -70.5 | -67.4
O=C(Nc1cc2c(S)nnnc2cc1F)NC1CC2CCCC21 + ClCl = O=C(Nc1c(F)cc2nnnc(S)c2c1Cl)NC1CC2CCCC21 + Cl: -84.7 | -79.3
O=C(Nc1cc2c(S)nnnc2cc1F)NC1CC2CCCC21 + [H][H] = CC1CCCC1CNC(=O)Nc1cc2c(S)nnnc2cc1F: -125.2 | -97.3
O=C(Nc1cc2c(S)nnnc2cc1F)NC1CC2CCCC21 + ClCl = O=C(Nc1cc2c(S)nnnc2cc1F)NC1C(Cl)C2CCCC21 + Cl: -129.8 | -126.4
O=C(Nc1cc2c(S)nnnc2cc1F)NC1CC2CCCC21 + ClCl = O=C(Nc1cc2c(S)nnnc2cc1F)NC1CC2(Cl)CCCC12 + Cl: -137.5 | -134.2
O=C(Nc1cc2c(S)nnnc2cc1F)NC1CC2CCCC21 + ClCl = O=C(Nc1cc2c(S)nnnc2c(Cl)c1F)NC1CC2CCCC21 + Cl: -97.7 | -96.9
O=C(Nc1cc2ccccc2cn1)c1ccccc1 + ClCl = O=C(Nc1cc2c(Cl)cccc2cn1)c1ccccc1 + Cl: -119.9 | -117.1
O=C(Nc1cc2ccccc2cn1)c1ccccc1 + ClCl = O=C(Nc1cc2cccc(Cl)c2cn1)c1ccccc1 + Cl: -120.2 | -117.3
O=C(Nc1cc2ccccc2cn1)c1ccccc1 + O[N+](=O)[O-] = O=C(Nc1ncc2ccccc2c1[N+](=O)[O-])c1ccccc1 + O: -87.3 | -78.0
O=C(Nc1cc2ccccc2cn1)c1ccccc1 + C = Cc1ccccc1 + O=CNc1cc2ccccc2cn1: 36.0 | 21.6
O=C(Nc1cc2ccccc2cn1)c1ccccc1 + O = Nc1cc2ccccc2cn1 + O=C(O)c1ccccc1: 9.5 | 0.6
O=C(Nc1cc2ccccc2cn1)c1ccccc1 + O[N+](=O)[O-] = O=C(Nc1cc2cc([N+](=O)[O-])ccc2cn1)c1ccccc1 + O: -123.3 | -116.8
O=C(Nc1cc2ncccc2[nH]1)c1ccc(O)cc1 + ClCl = O=C(Nc1cc2nccc(Cl)c2[nH]1)c1ccc(O)cc1 + Cl: -124.9 | -122.2
O=C(Nc1cc2ncccc2[nH]1)c1ccc(O)cc1 + O[N+](=O)[O-] = O=C(Nc1cc2ncccc2[nH]1)c1ccc(O)cc1[N+](=O)[O-] + O: -97.0 | -89.0
O=C(Nc1cc2ncccc2[nH]1)c1ccc(O)cc1 + O = Nc1cc2ncccc2[nH]1 + O=C(O)c1ccc(O)cc1: 20.6 | 10.7
O=C(Nc1cc2ncccc2[nH]1)c1ccc(O)cc1 + ClCl = O=C(Nc1cc2ncccc2[nH]1)c1ccc(O)c(Cl)c1 + Cl: -125.2 | -121.3
O=C(Nc1cc2ncccc2[nH]1)c1ccc(O)cc1 + C = Cc1ccc(O)cc1 + O=CNc1cc2ncccc2[nH]1: 43.5 | 28.6
O=C(Nc1cc2ncccc2[nH]1)c1ccc(O)cc1 + O[N+](=O)[O-] = O=C(Nc1cc2ncc([N+](=O)[O-])cc2[nH]1)c1ccc(O)cc1 + O: -129.8 | -122.8
O=C(Nc1cc[nH]c1)C1CCNCN1 + ClCl = O=C(Nc1c[nH]cc1Cl)C1CCNCN1 + Cl: -117.1 | -113.8
O=C(Nc1cc[nH]c1)C1CCNCN1 + O[N+](=O)[O-] = O=C(Nc1c[nH]c([N+](=O)[O-])c1)C1CCNCN1 + O: -140.4 | -132.1
O=C(Nc1cc[nH]c1)C1CCNCN1 + ClCl = O=C(Nc1cc[nH]c1)C1CC(Cl)NCN1 + Cl: -140.7 | -136.9
O=C(Nc1cc[nH]c1)C1CCNCN1 + O[N+](=O)[O-] = O=C(Nc1cc[nH]c1[N+](=O)[O-])C1CCNCN1 + O: -151.3 | -142.2
O=C(Nc1cc[nH]c1)C1CCNCN1 + C = CC1CCNCN1 + O=CNc1cc[nH]c1: 30.9 | 21.3
O=C(Nc1cc[nH]c1)C1CCNCN1 + ClCl = O=C(Nc1c[nH]c(Cl)c1)C1CCNCN1 + Cl: -121.9 | -118.9
O=C(Nc1cc[nH]c1)C1CCNCN1 + ClCl = O=C(Nc1cc[nH]c1)C1NCNCC1Cl + Cl: -145.0 | -140.0
O=C(Nc1cc[nH]c1)C1CCNCN1 + O = Nc1cc[nH]c1 + O=C(O)C1CCNCN1: 29.5 | 22.5
O=C(Nc1cc[nH]c1NO)c1[nH]cnc1B(O)O + ClCl = O=C(Nc1cc[nH]c1NO)c1[nH]c(Cl)nc1B(O)O + Cl: -111.7 | -109.7
O=C(Nc1cc[nH]c1NO)c1[nH]cnc1B(O)O + O = Nc1cc[nH]c1NO + O=C(O)c1[nH]cnc1B(O)O: 19.1 | 6.2
O=C(Nc1cc[nH]c1NO)c1[nH]cnc1B(O)O + O[N+](=O)[O-] = O=C(Nc1cc[nH]c1NO)c1[nH]c([N+](=O)[O-])nc1B(O)O + O: -100.3 | -93.3
O=C(Nc1cc[nH]c1NO)c1[nH]cnc1B(O)O + ClCl = O=C(Nc1cc(Cl)[nH]c1NO)c1[nH]cnc1B(O)O + Cl: -140.4 | -138.5
O=C(Nc1cc[nH]c1NO)c1[nH]cnc1B(O)O + O[N+](=O)[O-] = O=C(Nc1c([N+](=O)[O-])c[nH]c1NO)c1[nH]cnc1B(O)O + O: -130.7 | -122.1
O=C(Nc1ccc([N+](=O)[O-])s1)c1cccc2ccccc12 + O[N+](=O)[O-] = O=C(Nc1ccc([N+](=O)[O-])s1)c1cc([N+](=O)[O-])cc2ccccc12 + O: -122.9 | -116.5
O=C(Nc1ccc([N+](=O)[O-])s1)c1cccc2ccccc12 + ClCl = O=C(Nc1ccc([N+](=O)[O-])s1)c1ccc(Cl)c2ccccc12 + Cl: -119.6 | -116.5
O=C(Nc1ccc([N+](=O)[O-])s1)c1cccc2ccccc12 + O[N+](=O)[O-] = O=C(Nc1ccc([N+](=O)[O-])s1)c1c([N+](=O)[O-])ccc2ccccc12 + O: -107.0 | -100.7
O=C(Nc1ccc([N+](=O)[O-])s1)c1cccc2ccccc12 + O = Nc1ccc([N+](=O)[O-])s1 + O=C(O)c1cccc2ccccc12: 16.1 | 4.8
O=C(Nc1ccc([N+](=O)[O-])s1)c1cccc2ccccc12 + ClCl = O=C(Nc1ccc([N+](=O)[O-])s1)c1cccc2cc(Cl)ccc12 + Cl: -121.8 | -119.1
O=C(Nc1ccc([N+](=O)[O-])s1)c1cccc2ccccc12 + C = Cc1cccc2ccccc12 + O=CNc1ccc([N+](=O)[O-])s1: 33.9 | 20.5
O=C(Nc1ccc([N+](=O)[O-])s1)c1cccc2ccccc12 + 3 [H][H] = Nc1ccc(NC(=O)c2cccc3ccccc23)s1 + 2 O: -446.4 | -436.3